Calculated conformers of CC(C)(S)CC(F)(F)F (gas phase, atoms numbered as in the SMILES, hydrogens last, ±0.4 kJ/mol)

conformer: shape | ΔE (kJ/mol)
- 1: C1-C2-S4-H16 -175°; C1-C2-C5-C6 64°; C2-C5-C6-F7 -180° | 0.0
- 2: C1-C2-S4-H16 -60°; C1-C2-C5-C6 63°; C2-C5-C6-F7 -180° | 2.0
- 3: C1-C2-S4-H16 -75°; C1-C2-C5-C6 -51°; C2-C5-C6-F7 -53° | 4.4